Computed tautomers (isolated molecules, 298.15 K, ±0.02 eV)

tautomer A	tautomer B	ΔH (A to B) (eV)	ΔG (A to B) (eV)	B at equilibrium (%)
COC(=O)C1=NOC(=N)C1	COC(=O)c1cc(N)on1	-0.418	-0.416	>99
COC(=O)c1cc(=N)o[nH]1	COC(=O)c1cc(N)on1	-0.693	-0.701	>99